Calculated enthalpies of isomers (gas phase, 298.15 K):

C5H13NSSi (±0.4 kcal/mol):

{"isomer": "C[Si](C)(C)C(=N)CS", "delta_h_relative_to_the_lowest_isomer_listed_kcal_per_mol": 0.0}
{"isomer": "C[Si](C)(C)[C@@H]1N[C@H]1S", "delta_h_relative_to_the_lowest_isomer_listed_kcal_per_mol": 14.8}
{"isomer": "CS/C=C/N(C)C[SiH3]", "delta_h_relative_to_the_lowest_isomer_listed_kcal_per_mol": 45.7}

C12H19F3N2O5S (±0.3 kcal/mol):

{"isomer": "C[C@@]12OCO[C@@H](C(=O)CNN)[C@]1(OC(F)(F)F)CCC[C@H](O)S2", "delta_h_relative_to_the_lowest_isomer_listed_kcal_per_mol": 0.0}
{"isomer": "C[C@@]12OCO[C@H](C(=O)CNN)[C@@]1(OC(F)(F)F)CCC[C@@H](O)S2", "delta_h_relative_to_the_lowest_isomer_listed_kcal_per_mol": 4.1}
{"isomer": "C[C@@]12OCO[C@@H](C(=O)CNN)[C@@]1(OC(F)(F)F)CCC[C@H](O)S2", "delta_h_relative_to_the_lowest_isomer_listed_kcal_per_mol": 4.4}
{"isomer": "C[C@@]12OCO[C@@H](C(=O)CNN)[C@@]1(OC(F)(F)F)CCC[C@@H](O)S2", "delta_h_relative_to_the_lowest_isomer_listed_kcal_per_mol": 7.1}

C10H9FN2O2 (±0.2 kcal/mol):

{"isomer": "NC(=O)/C=N/C(=O)Cc1ccc(F)cc1", "delta_h_relative_to_the_lowest_isomer_listed_kcal_per_mol": 0.0}
{"isomer": "NC(=O)/C=N\\C(=O)Cc1ccc(F)cc1", "delta_h_relative_to_the_lowest_isomer_listed_kcal_per_mol": 1.5}

C10H13ClN4OS (±0.3 kcal/mol):

{"isomer": "CC[C@@]1(NC(=O)c2cnncn2)CCS[C@H]1Cl", "delta_h_relative_to_the_lowest_isomer_listed_kcal_per_mol": 0.0}
{"isomer": "CC[C@@]1(NC(=O)c2cnncn2)CCS[C@@H]1Cl", "delta_h_relative_to_the_lowest_isomer_listed_kcal_per_mol": 0.6}

C4H12NOPSi (±0.4 kcal/mol):

{"isomer": "CP(C)C[SiH2]C(N)=O", "delta_h_relative_to_the_lowest_isomer_listed_kcal_per_mol": 0.0}
{"isomer": "CP(C)C/C([SiH3])=N/O", "delta_h_relative_to_the_lowest_isomer_listed_kcal_per_mol": 53.1}
{"isomer": "CP(C)[C@@H](C[SiH3])N=O", "delta_h_relative_to_the_lowest_isomer_listed_kcal_per_mol": 68.6}
{"isomer": "CP(C)C[C@@H]([SiH3])N=O", "delta_h_relative_to_the_lowest_isomer_listed_kcal_per_mol": 70.7}

C10H10N2O5 (±0.7 kcal/mol):

{"isomer": "CC(=O)O[C@@H](NC(=O)c1ccccc1)[N+](=O)[O-]", "delta_h_relative_to_the_lowest_isomer_listed_kcal_per_mol": 0.0}
{"isomer": "CC(=O)Nc1cc(OC(C)=O)cc([N+](=O)[O-])c1", "delta_h_relative_to_the_lowest_isomer_listed_kcal_per_mol": 0.3}
{"isomer": "COC(=O)c1cccc(C(=O)NC[N+](=O)[O-])c1", "delta_h_relative_to_the_lowest_isomer_listed_kcal_per_mol": 0.6}
{"isomer": "COCC(=O)O/N=C/c1ccc([N+](=O)[O-])cc1", "delta_h_relative_to_the_lowest_isomer_listed_kcal_per_mol": 66.5}

C6H12N2O2 (±0.2 kcal/mol):

{"isomer": "CN(C)C/N=C/CC(=O)O", "delta_h_relative_to_the_lowest_isomer_listed_kcal_per_mol": 0.0}
{"isomer": "CN(C)C/N=C\\CC(=O)O", "delta_h_relative_to_the_lowest_isomer_listed_kcal_per_mol": 1.5}

C9H17NS (±0.5 kcal/mol):

{"isomer": "CC[C@@]12CCS[C@H]1CCNC2", "delta_h_relative_to_the_lowest_isomer_listed_kcal_per_mol": 0.0}
{"isomer": "C1C[C@@H]2CCSCC[C@H]2CN1", "delta_h_relative_to_the_lowest_isomer_listed_kcal_per_mol": 2.3}
{"isomer": "C1C[C@@H]2CCSC[C@H]2CCN1", "delta_h_relative_to_the_lowest_isomer_listed_kcal_per_mol": 3.1}
{"isomer": "C1CC[C@@H]2CCS[C@H]2CNC1", "delta_h_relative_to_the_lowest_isomer_listed_kcal_per_mol": 5.6}
{"isomer": "CS[C@@H]1CCC[C@@H](C2CC2)N1", "delta_h_relative_to_the_lowest_isomer_listed_kcal_per_mol": 17.7}